Geometry of COC/C=C/C(C)=O, C6H10O2 (computed, isolated molecules, Å, at the energy minimum)

Rotational constants (GHz): 5.711, 0.825, 0.730

18
COC/C=C/C(C)=O C6H10O2
H 3.2339 -1.8865 2.2169
O 1.4072 -2.7535 0.7124
H -0.5334 -1.9468 -0.6148
C -1.9731 2.2830 -1.2254
H 0.8005 0.4992 0.6308
H -1.9760 2.2208 -2.3177
O -1.0499 1.3771 -0.6664
H -2.3742 -0.2039 -0.6883
H 3.2420 -0.3387 1.3310
C -0.3900 -0.8939 -0.3986
C 1.5347 -1.5706 0.9593
C -1.3565 0.0526 -1.0151
C 0.6252 -0.5405 0.3908
H -1.3385 -0.0699 -2.1072
H 2.1798 -0.5370 2.7126
H -1.6693 3.2809 -0.9248
H -2.9861 2.0887 -0.8607
C 2.6238 -1.0610 1.8653